Proton affinities of COCCC(C)C (computed, gas phase, 298.15 K, ±0.4 kcal/mol)

ion formed     atom  proton affinity (kcal/mol)
C[OH+]CCC(C)C  O     197.7